Calculated heats of reaction (isolated molecules, 298.15 K, ±3 kJ/mol)

reaction: type, reaction enthalpy (kJ/mol)
N#Cc1nc(NN)cs1 + ClCl -> N#Cc1nc(NN)c(Cl)s1 + Cl: chlorination of the aromatic ring, -97.1
N#Cc1nc(NN)cs1 + O[N+](=O)[O-] -> N#Cc1nc(NN)c([N+](=O)[O-])s1 + O: nitration of the aromatic ring with nitric acid, -112.1
N#Cc1nc(NN)cs1 + C -> C#N + Cc1nc(NN)cs1: exchange of groups with methane, 9.2
N#Cc1nc(NN)cs1 + O -> NNc1csc(C(N)=O)n1: addition of water to the C≡N bond, -103.3
N#Cc1ncc(N)nn1 + C -> C#N + Cc1ncc(N)nn1: exchange of groups with methane, 2.7
N#Cc1ncc(N)nn1 + O -> NC(=O)c1ncc(N)nn1: addition of water to the C≡N bond, -95.8
N#Cc1ncc(N)nn1 + O[N+](=O)[O-] -> N#Cc1nnc(N)c([N+](=O)[O-])n1 + O: nitration of the aromatic ring with nitric acid, -104.5
N#Cc1ncc(N)nn1 + ClCl -> N#Cc1nnc(N)c(Cl)n1 + Cl: chlorination of the aromatic ring, -129.7
N#Cc1nccnc1N + ClCl -> N#Cc1ncc(Cl)nc1N + Cl: chlorination of the aromatic ring, -124.8
N#Cc1nccnc1N + O[N+](=O)[O-] -> N#Cc1nc([N+](=O)[O-])cnc1N + O: nitration of the aromatic ring with nitric acid, -108.8
N#Cc1nccnc1N + C -> C#N + Cc1nccnc1N: exchange of groups with methane, 21.8
N#Cc1nccnc1N + ClCl -> N#Cc1nc(Cl)cnc1N + Cl: chlorination of the aromatic ring, -118.2
N#Cc1nccnn1 + ClCl -> N#Cc1ncc(Cl)nn1 + Cl: chlorination of the aromatic ring, -115.3
N#Cc1nccnn1 + O[N+](=O)[O-] -> N#Cc1ncc([N+](=O)[O-])nn1 + O: nitration of the aromatic ring with nitric acid, -86.2
N#Cc1nccnn1 + ClCl -> N#Cc1nncc(Cl)n1 + Cl: chlorination of the aromatic ring, -121.3
N#Cc1nccnn1 + O[N+](=O)[O-] -> N#Cc1nncc([N+](=O)[O-])n1 + O: nitration of the aromatic ring with nitric acid, -89.4